Bond strengths (calculated, isolated molecules, 298.15 K, some bonds left out, from a machine-learned potential, ±0.5 kcal/mol):

**C#CCC(CN)CC1CC1**

bond: radicals formed | bond dissociation enthalpy (kcal/mol)
C-H: [C]#CCC(CN)CC1CC1 + hydrogen atom ([H]) | 132.5
C-C: [C]#C + [CH2]C(CN)CC1CC1 | 126.2
C-H: C#CCC(CN)CC1[CH]C1 + hydrogen atom ([H]) | 108.8
C-H: C#CCC(CN)C[C]1CC1 + hydrogen atom ([H]) | 106.0
N-H: C#CCC(C[NH])CC1CC1 + hydrogen atom ([H]) | 99.3
C-C: C#CCC([CH2])CN + [CH]1CC1 | 98.8
C-H: C#CC[C](CN)CC1CC1 + hydrogen atom ([H]) | 98.1
C-H: C#CCC([CH]C1CC1)CN + hydrogen atom ([H]) | 97.5
C-H: C#CCC([CH]N)CC1CC1 + hydrogen atom ([H]) | 92.0
C-H: C#C[CH]C(CN)CC1CC1 + hydrogen atom ([H]) | 89.3
C-C: C#CC[CH]CN + [CH2]C1CC1 | 87.1
C-N: C#CCC([CH2])CC1CC1 + amino radical ([NH2]) | 86.1
C-C: C#CC[CH]CC1CC1 + [CH2]N | 82.5
C-C: C#C[CH2] + NC[CH]CC1CC1 | 78.9

**CC(=O)C1CCCC(Cl)O1**

C-H: CC(=O)C1[CH]CCC(Cl)O1 + hydrogen atom ([H]) | 100.2
C-H: CC(=O)C1C[CH]CC(Cl)O1 + hydrogen atom ([H]) | 99.8
C-H: CC(=O)C1CCC[C](Cl)O1 + hydrogen atom ([H]) | 97.0
C-H: [CH2]C(=O)C1CCCC(Cl)O1 + hydrogen atom ([H]) | 95.8
C-C: methyl radical ([CH3]) + O=[C]C1CCCC(Cl)O1 | 86.2
C-H: CC(=O)[C]1CCCC(Cl)O1 + hydrogen atom ([H]) | 85.8
C-Cl: CC(=O)C1CCC[CH]O1 + chlorine atom ([Cl]) | 85.1
C-C: acetyl radical (C[C]=O) + ClC1CCC[CH]O1 | 81.5